Computed positions (Å), relaxed molecules. Atoms in the order of the SMILES, hydrogens last

O=C([SiH3])CC(=O)C(F)(F)F

{"atoms": ["O", "C", "Si", "C", "C", "O", "C", "F", "F", "F", "H", "H", "H", "H", "H"],
 "positions": [[2.189, -0.392, 1.421], [1.439, -0.356, 0.467], [1.613, -1.695, -0.904], [0.397, 0.756, 0.388], [-0.967, 0.231, 0.043], [-1.182, -0.846, -0.449], [-2.145, 1.175, 0.364], [-3.281, 0.733, -0.135], [-1.901, 2.39, -0.135], [-2.273, 1.293, 1.688], [3.06, -1.939, -1.024], [0.922, -2.913, -0.458], [1.068, -1.204, -2.181], [0.685, 1.452, -0.406], [0.379, 1.317, 1.323]]}

C=CC/N=C(\CC#N)OC

N4=C5 E: C3 and O9 on opposite sides

{"atoms": ["C", "C", "C", "N", "C", "C", "C", "N", "O", "C", "H", "H", "H", "H", "H", "H", "H", "H", "H", "H"],
 "positions": [[1.534, 1.154, -1.747], [2.028, 1.078, -0.512], [1.517, 0.183, 0.579], [0.476, -0.727, 0.139], [-0.725, -0.341, 0.197], [-1.251, 1.0, 0.665], [-1.384, 1.043, 2.122], [-1.474, 1.074, 3.273], [-1.745, -1.129, -0.181], [-1.376, -2.445, -0.598], [1.963, 1.829, -2.473], [0.707, 0.534, -2.061], [2.87, 1.702, -0.234], [1.204, 0.801, 1.429], [2.347, -0.424, 0.946], [-2.227, 1.172, 0.216], [-0.577, 1.794, 0.347], [-2.308, -2.946, -0.829], [-0.843, -2.957, 0.198], [-0.734, -2.396, -1.476]]}